## Computed isomers of C8H12FNO2 (gas phase, 298.15 K, from a machine-learned potential, ±0.5 kcal/mol)

isomer	ΔH relative to the lowest isomer listed (kcal/mol)
CC(C)(C)[C@@H]1C(=O)NC(=O)[C@H]1F	0.0
NC(=O)[C@@H]1C[C@@H](C=O)CC[C@@H]1F	7.1
CC(=O)N[C@@H]1CCC(=O)[C@H](F)C1	9.5
CC(=O)N[C@@H]1CC[C@@H](CF)C1=O	11.5
CC(=O)N[C@@H]1C[C@]1(C)CC(=O)F	17.7
C[C@@H](CCC#N)OC(=O)CCF	18.9
C=C[C@@H](CF)N/C=C\C(=O)OC	43.5
C=C(CO/C=C/CF)NC(C)=O	49.5
C=C[C@@H](OC/C=C/CF)C(N)=O	52.2
O=[N+]([O-])[C@]1(F)C[C@H]2CCC[C@H]2C1	76.6
C=C[C@@H](CF)C[C@H](C=C)[N+](=O)[O-]	111.0